# Computed enthalpies of isomers (isolated molecules, 298.15 K)

## C10H14O4S (±1 kJ/mol)

isomer	ΔH relative to the lowest isomer listed (kJ/mol)
C[C@H]1[C@@H]2CCO[C@]2(S)C[C@]1(C=O)C(=O)O	0.0
C[C@H]1[C@H]2CCO[C@@]2(S)C[C@]1(C=O)C(=O)O	1.6
C[C@H]1[C@H]2CCO[C@@]2(S)C[C@@]1(C=O)C(=O)O	5.6
C[C@H]1[C@H]2CCO[C@]2(S)C[C@]1(C=O)C(=O)O	63.7

## C11H11NO5S2 (±1.2 kJ/mol)

isomer	ΔH relative to the lowest isomer listed (kJ/mol)
C#C[C@]1([N+](=O)[O-])C[C@H](C(=O)OCCO)[C@H](C#CS)S1	0.0
C#C[C@]1([N+](=O)[O-])C[C@H](C(=O)OCCO)[C@@H](C#CS)S1	16.8
C#C[C@]1([N+](=O)[O-])C[C@@H](C(=O)OCCO)[C@@H](C#CS)S1	17.5
C#C[C@]1([N+](=O)[O-])C[C@@H](C(=O)OCCO)[C@H](C#CS)S1	18.9

## C11H11NO (±2 kJ/mol)

isomer	ΔH relative to the lowest isomer listed (kJ/mol)
N#Cc1ccc([C@H]2CCCO2)cc1	0.0
N#Cc1ccc([C@H]2CC[C@@H]2O)cc1	39.4
N#C[C@H]1CC[C@@H]1Oc1ccccc1	70.3
N#CC[C@H]1C[C@@H]1/C=C/c1ccco1	156.7
N#CC/C(=C\c1ccco1)C1CC1	161.1

## C7H7F5 (±0.9 kJ/mol)

isomer	ΔH relative to the lowest isomer listed (kJ/mol)
FC(F)[C@H]1C[C@@H]1/C=C/C(F)(F)F	0.0
FC(F)[C@H]1C[C@H]1/C=C/C(F)(F)F	3.7
FC(F)[C@H]1C[C@@H]1/C=C\C(F)(F)F	5.3
FC(F)[C@H]1C[C@H]1/C=C\C(F)(F)F	13.6

## C7H10F2O (±1.9 kJ/mol)

isomer	ΔH relative to the lowest isomer listed (kJ/mol)
C=C(C)CC(=O)CC(F)F	0.0
C=CCCC(=O)CC(F)F	13.0
O=C(CC(F)F)CC1CC1	40.9
C=CCC[C@H](C=O)C(F)F	43.0
C=C[C@H](CF)O/C=C/CF	145.9

## C12H15NO (±1 kJ/mol)

isomer	ΔH relative to the lowest isomer listed (kJ/mol)
C=CC/C=N/Cc1ccc(OC)cc1	0.0
C=CC/C=N\Cc1ccc(OC)cc1	12.1

## C11H11NO2 (±1 kJ/mol)

isomer	ΔH relative to the lowest isomer listed (kJ/mol)
C=C/C(O)=C/C(=O)Cc1ccncc1	0.0
C=C/C(O)=C\C(=O)Cc1ccncc1	42.4

## C11H17F3N6O2S (±4 kJ/mol)

isomer	ΔH relative to the lowest isomer listed (kJ/mol)
CC(C)(NS(=O)(=O)[C@H]1CCCN1)c1ncnc(NC(F)(F)F)n1	0.0
C[C@](CNC[C@@H]1CSCN1)([C@H]([N+](=O)[O-])C(F)(F)F)n1ccnn1	445.8